Calculated positions (bohr), relaxed molecules. Atoms in the order of the SMILES, hydrogens last

C=C(C)COCOCC#N

atom  x (bohr)  y (bohr)  z (bohr)
C1    2.032     -0.807    4.631
C2    0.066     0.378     3.587
C3    -0.784    2.962     4.371
C4    -1.436    -0.867    1.526
O5    -1.499    0.623     -0.733
C6    0.814     0.698     -1.987
O7    1.437     -1.643    -3.106
C8    -0.266    -2.360    -5.020
C9    -0.048    -0.724    -7.266
N10   0.127     0.594     -9.000
H11   3.103     0.042     6.152
H12   2.603     -2.664    3.995
H13   -0.755    4.253     2.766
H14   0.419     3.724     5.855
H15   -2.727    2.910     5.060
H16   -3.407    -1.050    2.084
H17   -0.683    -2.743    1.115
H18   0.635     2.164     -3.423
H19   2.375     1.096     -0.706
H20   0.203     -4.287    -5.551
H21   -2.216    -2.298    -4.355

Angles: C1–C2–C3 123°, C1–C2–C4 120°, C3–C2–C4 116°, C2–C4–O5 112°, C4–O5–C6 113°, O5–C6–O7 112°, C6–O7–C8 113°, O7–C8–C9 112°, C8–C9–N10 179°

C=CC[C@H](O)[C@@H](O)CC(=O)O

atom  x (bohr)  y (bohr)  z (bohr)
C1    5.061     -0.125    -2.591
C2    4.286     0.823     -0.391
C3    1.961     2.403     -0.081
C4    0.131     1.382     1.893
O5    1.297     1.660     4.288
C6    -0.564    -1.396    1.534
O7    -2.096    -2.197    3.586
C8    -1.791    -1.975    -1.005
C9    -4.288    -0.674    -1.361
O10   -5.709    -0.063    0.321
O11   -4.846    -0.290    -3.806
H12   6.763     -1.245    -2.733
H13   4.022     0.222     -4.322
H14   5.365     0.460     1.311
H15   0.996     2.606     -1.893
H16   2.488     4.298     0.543
H17   -1.609    2.506     1.830
H18   0.333     0.632     5.440
H19   1.171     -2.497    1.669
H20   -3.753    -1.488    3.296
H21   -2.169    -4.000    -1.110
H22   -0.538    -1.510    -2.566
H23   -6.508    0.465     -3.849

Angles: C1–C2–C3 124°, C2–C3–C4 114°, C3–C4–O5 107°, C3–C4–C6 114°, O5–C4–C6 108°, C4–C6–O7 109°, C4–C6–C8 114°, O7–C6–C8 112°, C6–C8–C9 113°, C8–C9–O10 125°, C8–C9–O11 113°, O10–C9–O11 122°

C4 [C@H]: H17, O5, C6 anticlockwise seen from C3
C6 [C@@H]: H19, O7, C8 clockwise seen from C4